# Calculated tautomers (isolated molecules, 298.15 K, ±0.03 eV)

tautomer A: tautomer B | ΔH (A to B) (eV) | ΔG (A to B) (eV) | B at equilibrium (%)
COC(=O)c1ccc2ccc(NC(C)=O)nc2c1: COC(=O)c1ccc2ccc(=NC(C)=O)[nH]c2c1 | 0.214 | 0.234 | <1
COC(=O)c1ccc2ccc(NC(C)=O)nc2c1: C=C(O)Nc1ccc2ccc(C(=O)OC)cc2n1 | 0.871 | 0.910 | <1
COC(=O)c1ccc2ccc(NC(C)=O)nc2c1: C=C(O)N=c1ccc2ccc(C(=O)OC)cc2[nH]1 | 1.260 | 1.298 | <1
COC(=O)c1ccc2ccc(NC(C)=O)nc2c1: COC(=O)c1ccc2ccc(N=C(C)O)nc2c1 | 0.229 | 0.263 | <1
COC(=O)c1ccc2ccc(OC(C)=O)nc2c1: C=C(O)Oc1ccc2ccc(C(=O)OC)cc2n1 | 0.870 | 0.919 | <1
COC(=O)c1ccc2ccc(S)cc2n1: COC(=O)c1ccc2c(n1)CC(=S)C=C2 | 0.685 | 0.683 | <1
COC(=O)c1ccc2ccc(S)cc2n1: COC(=O)c1ccc2ccc(=S)cc-2[nH]1 | 0.535 | 0.557 | <1
COC(=O)c1ccc2ccc(S)nc2c1: COC(=O)c1ccc2c(c1)=NC(=S)CC=2 | 1.728 | 1.718 | <1
COC(=O)c1ccc2ccc(S)nc2c1: COC(=O)c1ccc2ccc(=S)[nH]c2c1 | -0.089 | -0.072 | 94
COc1ccc2ccc(C(N)=O)nc2c1: COc1ccc2ccc(C(=N)O)nc2c1 | 0.481 | 0.507 | <1
COc1ccc2ccc(N)cc2n1: COc1ccc2ccc(=N)cc-2[nH]1 | 1.328 | 1.323 | <1